**Enthalpies of isomers (computed, isolated molecules, 298.15 K)**

C9H11NO2S (±0.2 kcal/mol):

{"isomer": "O=[N+]([O-])[C@H]1CC[C@H](c2cccs2)C1", "relative_enthalpy_kcal_per_mol": 0.0}
{"isomer": "O=[N+]([O-])[C@H]1CC[C@@H](c2cccs2)C1", "relative_enthalpy_kcal_per_mol": 0.3}

C10H12O (±0.2 kcal/mol):

{"isomer": "C/C(=C/O)Cc1ccccc1", "relative_enthalpy_kcal_per_mol": 0.3}
{"isomer": "C/C(=C\\O)Cc1ccccc1", "relative_enthalpy_kcal_per_mol": 0.0}

C6H15N (±0.3 kcal/mol):

{"isomer": "CC(C)CCCN", "relative_enthalpy_kcal_per_mol": 1.8}
{"isomer": "CCCCCCN", "relative_enthalpy_kcal_per_mol": 3.3}
{"isomer": "CC(C)(C)CCN", "relative_enthalpy_kcal_per_mol": 0.0}
{"isomer": "CCC(CC)CN", "relative_enthalpy_kcal_per_mol": 2.9}
{"isomer": "CC(C)[C@H](C)CN", "relative_enthalpy_kcal_per_mol": 1.7}
{"isomer": "CCCCN(C)C", "relative_enthalpy_kcal_per_mol": 13.2}

C18H21N3O (±0.9 kcal/mol):

{"isomer": "C(=N\\[C@H]1CCC[C@H]2COCC[C@H]21)/c1cncc2ncccc12", "relative_enthalpy_kcal_per_mol": 35.0}
{"isomer": "O=C(CC[C@H]1Cc2cccnc2C1)[C@H]1CCCc2c[nH]nc21", "relative_enthalpy_kcal_per_mol": 26.6}
{"isomer": "Cc1cccc(C(=O)c2cnccn2)c1CCCN1CCC1", "relative_enthalpy_kcal_per_mol": 58.6}
{"isomer": "C[C@]1(/N=C/c2ccccc2)CCC[C@H]1COc1ccnnc1", "relative_enthalpy_kcal_per_mol": 64.0}
{"isomer": "C[C@H](C(=O)n1cc2cccc(C#N)c2c1)N1CCCCCC1", "relative_enthalpy_kcal_per_mol": 40.1}
{"isomer": "O=C(Nc1cc2ccccc2cn1)[C@]12CCC[C@H]1CCCN2", "relative_enthalpy_kcal_per_mol": 0.0}

C9H20NOP (±0.5 kcal/mol):

{"isomer": "C[C@H]1C[C@@H](P(C)C)CC[C@@H]1NO", "relative_enthalpy_kcal_per_mol": 35.0}
{"isomer": "CCO[C@]1(P(C)C)CCCCN1", "relative_enthalpy_kcal_per_mol": 19.3}
{"isomer": "CP(C)[C@H]1CCCC[C@@H]1[C@H](N)O", "relative_enthalpy_kcal_per_mol": 0.0}
{"isomer": "CP(C)C1([C@H](CN)CO)CCC1", "relative_enthalpy_kcal_per_mol": 31.8}
{"isomer": "CP(C)CN(C=O)CC(C)(C)C", "relative_enthalpy_kcal_per_mol": 0.8}
{"isomer": "CC[P@](C)[C@@H]1C[C@H](OC)CCN1", "relative_enthalpy_kcal_per_mol": 22.2}

C12H17BFN3O3S2Si (±0.3 kcal/mol):

{"isomer": "C/C(F)=C\\c1sc2nc(S)c(B(O)O[Si](C)(C)C)nc2c1NO", "relative_enthalpy_kcal_per_mol": 2.3}
{"isomer": "C/C(F)=C/c1sc2nc(S)c(B(O)O[Si](C)(C)C)nc2c1NO", "relative_enthalpy_kcal_per_mol": 0.0}

C10H14ClN3O3 (±0.3 kcal/mol):

{"isomer": "CO[C@]1(N)C[C@H](C(=O)c2cnoc2Cl)CCN1", "relative_enthalpy_kcal_per_mol": 3.7}
{"isomer": "CO[C@]1(N)C[C@@H](C(=O)c2cnoc2Cl)CCN1", "relative_enthalpy_kcal_per_mol": 0.0}

C5H6F3NO3 (±0.5 kcal/mol):

{"isomer": "CO[C@H]1C(=O)N[C@@H]1OC(F)(F)F", "relative_enthalpy_kcal_per_mol": 45.2}
{"isomer": "O=C(O)N(OC(F)(F)F)C1CC1", "relative_enthalpy_kcal_per_mol": 66.4}
{"isomer": "C=C(C)N(OC(F)(F)F)C(=O)O", "relative_enthalpy_kcal_per_mol": 57.8}
{"isomer": "O=[N+]([O-])[C@H]1C[C@H](C(F)(F)F)CO1", "relative_enthalpy_kcal_per_mol": 86.4}
{"isomer": "NC(=O)CCC(=O)OC(F)(F)F", "relative_enthalpy_kcal_per_mol": 0.0}
{"isomer": "CN(C)C(=O)C(=O)OC(F)(F)F", "relative_enthalpy_kcal_per_mol": 23.5}